# Computed vibrations (isolated molecules, harmonic)

## CC(C)(C)[C@@H]1CCNC1, C8H17N

Harmonic vibrations (cm^-1): 62, 104, 206, 222, 254, 268, 298, 302, 333, 363, 385, 454, 491, 577, 645, 727, 853, 868, 903, 944, 949, 958, 960, 966, 999, 1024, 1036, 1049, 1090, 1121, 1146, 1189, 1227, 1243, 1260, 1266, 1292, 1300, 1322, 1338, 1377, 1396, 1403, 1406, 1432, 1445, 1483, 1487, 1491, 1498, 1509, 1514, 1522, 1522, 1534, 2947, 2967, 3022, 3025, 3030, 3036, 3069, 3086, 3094, 3094, 3098, 3104, 3106, 3109, 3118, 3123, 3537
Zero-point energy: 637.5 kJ/mol
Entropy at 298.15 K (vibrations below 60 cm^-1 counted as 60): 398.8 J/(mol K)
Rotational constants (GHz): 2.728, 1.184, 1.059

## NCN(/C(=N\C1(Cl)COC1)C(N)=O)c1csnn1, C8H11ClN6O2S

Harmonic vibrations (cm^-1): 30, 42, 58, 74, 81, 103, 115, 125, 130, 163, 215, 250, 277, 301, 315, 339, 362, 376, 409, 438, 447, 450, 512, 550, 557, 575, 604, 644, 652, 677, 703, 754, 778, 780, 807, 832, 847, 890, 907, 933, 948, 994, 1005, 1038, 1068, 1107, 1115, 1128, 1156, 1158, 1166, 1199, 1208, 1245, 1282, 1302, 1305, 1369, 1378, 1405, 1418, 1450, 1493, 1500, 1518, 1552, 1598, 1654, 1664, 1772, 3035, 3049, 3099, 3131, 3131, 3155, 3272, 3528, 3584, 3627, 3725
Zero-point energy: 560.0 kJ/mol
Entropy at 298.15 K (vibrations below 60 cm^-1 counted as 60): 562.1 J/(mol K)
Rotational constants (GHz): 0.390, 0.369, 0.242

## NCc1ccccc1N, C7H10N2

Harmonic vibrations (cm^-1): 116, 153, 234, 268, 309, 376, 418, 450, 469, 541, 568, 608, 721, 741, 761, 776, 857, 866, 879, 951, 985, 1002, 1043, 1065, 1101, 1169, 1173, 1179, 1240, 1282, 1316, 1353, 1359, 1424, 1501, 1512, 1538, 1634, 1652, 1653, 1674, 3012, 3060, 3166, 3169, 3190, 3208, 3499, 3503, 3588, 3641
Zero-point energy: 430.4 kJ/mol
Entropy at 298.15 K (vibrations below 60 cm^-1 counted as 60): 364.2 J/(mol K)
Rotational constants (GHz): 2.886, 1.416, 1.007